Bond dissociation enthalpy by substituent, computed (isolated molecules, 298.15 K, machine-learned potential, ±0.5 kcal/mol)

substituent: molecule | product | bond dissociation enthalpy (kcal/mol)
amino: CC(C)(C)CN | [CH3] + C[C](C)CN | 87.7
acetoxy: CC(=O)OCC(C)(C)C | C[C](C)COC(C)=O + [CH3] | 88.2
chloro: CC(C)(C)CCl | [CH3] + C[C](C)CCl | 85.6
acetamido: CC(=O)NCC(C)(C)C | C[C](C)CNC(C)=O + [CH3] | 88.2
mercapto: CC(C)(C)CS | [CH3] + C[C](C)CS | 85.7
tert-butyl: CC(C)(C)CC(C)(C)C | [CH3] + C[C](C)CC(C)(C)C | 81.5
carbamoyl: CC(C)(C)CC(N)=O | [CH3] + C[C](C)CC(N)=O | 86.7
hydroxy: CC(C)(C)CO | [CH3] + C[C](C)CO | 87.7
isopropyl: CC(C)CC(C)(C)C | C[C](C)CC(C)C + [CH3] | 84.5
ethynyl: C#CCC(C)(C)C | C#CC[C](C)C + [CH3] | 88.7
cyano: CC(C)(C)CC#N | [CH3] + C[C](C)CC#N | 89.0
fluoro: CC(C)(C)CF | [CH3] + C[C](C)CF | 88.0
trifluoromethyl: CC(C)(C)CC(F)(F)F | [CH3] + C[C](C)CC(F)(F)F | 85.1
acetyl: CC(=O)CC(C)(C)C | C[C](C)CC(C)=O + [CH3] | 86.0
H: CC(C)(C)C (neopentane) | [CH3] + C[C](C)C | 87.6
aminomethyl: CC(C)(C)CCN | [CH3] + C[C](C)CCN | 86.4
phenyl: CC(C)(C)Cc1ccccc1 | [CH3] + C[C](C)Cc1ccccc1 | 87.2
methyl: CCC(C)(C)C | CC[C](C)C + [CH3] | 87.0
vinyl: C=CCC(C)(C)C | C=CC[C](C)C + [CH3] | 87.4
methoxy: COCC(C)(C)C | COC[C](C)C + [CH3] | 88.6
hydroxymethyl: CC(C)(C)CCO | [CH3] + C[C](C)CCO | 86.2
ethyl: CCCC(C)(C)C | CCC[C](C)C + [CH3] | 86.8
formyl: CC(C)(C)CC=O | [CH3] + C[C](C)CC=O | 86.2
methylsulfonyl: CC(C)(C)CS(C)(=O)=O | [CH3] + C[C](C)CS(C)(=O)=O | 83.6
benzyl: CC(C)(C)CCc1ccccc1 | [CH3] + C[C](C)CCc1ccccc1 | 86.3
methylthio: CSCC(C)(C)C | CSC[C](C)C + [CH3] | 85.5
methoxycarbonyl: COC(=O)CC(C)(C)C | COC(=O)C[C](C)C + [CH3] | 86.8
carboxy: CC(C)(C)CC(=O)O | [CH3] + C[C](C)CC(=O)O | 86.6
dimethylamino: CN(C)CC(C)(C)C | C[C](C)CN(C)C + [CH3] | 85.1
bromo: CC(C)(C)CBr | [CH3] + C[C](C)CBr | 83.1
cyclopropyl: CC(C)(C)CC1CC1 | [CH3] + C[C](C)CC1CC1 | 87.2
nitro: CC(C)(C)C[N+](=O)[O-] | [CH3] + C[C](C)C[N+](=O)[O-] | 86.3

phenyl: COc1ccc(-c2ccccc2)cn1 | COc1c[c]c(-c2ccccc2)cn1 + [H] | 112.3
ethyl: CCc1ccc(OC)nc1 | CCc1[c]cc(OC)nc1 + [H] | 112.0
methylthio: COc1ccc(SC)cn1 | COc1c[c]c(SC)cn1 + [H] | 112.8
vinyl: C=Cc1ccc(OC)nc1 | C=Cc1[c]cc(OC)nc1 + [H] | 112.0
carbamoyl: COc1ccc(C(N)=O)cn1 | COc1c[c]c(C(N)=O)cn1 + [H] | 111.2
methoxy: COc1ccc(OC)nc1 | COc1[c]cc(OC)nc1 + [H] | 113.0
formyl: COc1ccc(C=O)cn1 | COc1c[c]c(C=O)cn1 + [H] | 113.9
bromo: COc1ccc(Br)cn1 | COc1c[c]c(Br)cn1 + [H] | 113.7
trifluoromethyl: COc1ccc(C(F)(F)F)cn1 | COc1c[c]c(C(F)(F)F)cn1 + [H] | 113.7
mercapto: COc1ccc(S)cn1 | COc1c[c]c(S)cn1 + [H] | 113.1
methylsulfonyl: COc1ccc(S(C)(=O)=O)cn1 | COc1c[c]c(S(C)(=O)=O)cn1 + [H] | 114.2
fluoro: COc1ccc(F)cn1 | COc1c[c]c(F)cn1 + [H] | 114.8
acetyl: COc1ccc(C(C)=O)cn1 | COc1c[c]c(C(C)=O)cn1 + [H] | 112.4
tert-butyl: COc1ccc(C(C)(C)C)cn1 | COc1c[c]c(C(C)(C)C)cn1 + [H] | 111.0
acetamido: COc1ccc(NC(C)=O)cn1 | COc1c[c]c(NC(C)=O)cn1 + [H] | 113.2
nitro: COc1ccc([N+](=O)[O-])cn1 | COc1c[c]c([N+](=O)[O-])cn1 + [H] | 115.5
chloro: COc1ccc(Cl)cn1 | COc1c[c]c(Cl)cn1 + [H] | 114.2
hydroxy: COc1ccc(O)cn1 | COc1c[c]c(O)cn1 + [H] | 113.4
hydroxymethyl: COc1ccc(CO)cn1 | COc1c[c]c(CO)cn1 + [H] | 113.0
acetoxy: COc1ccc(OC(C)=O)cn1 | COc1c[c]c(OC(C)=O)cn1 + [H] | 113.8
ethynyl: C#Cc1ccc(OC)nc1 | C#Cc1[c]cc(OC)nc1 + [H] | 113.7
isopropyl: COc1ccc(C(C)C)cn1 | COc1c[c]c(C(C)C)cn1 + [H] | 111.6
methoxycarbonyl: COC(=O)c1ccc(OC)nc1 | COC(=O)c1[c]cc(OC)nc1 + [H] | 113.7
amino: COc1ccc(N)cn1 | COc1c[c]c(N)cn1 + [H] | 112.7
methyl: COc1ccc(C)cn1 | COc1c[c]c(C)cn1 + [H] | 112.0
carboxy: COc1ccc(C(=O)O)cn1 | COc1c[c]c(C(=O)O)cn1 + [H] | 113.9
aminomethyl: COc1ccc(CN)cn1 | COc1c[c]c(CN)cn1 + [H] | 112.4
H: COc1ccccn1 (2-methoxypyridine) | COc1c[c]ccn1 + [H] | 112.3
cyano: COc1ccc(C#N)cn1 | COc1c[c]c(C#N)cn1 + [H] | 114.2
benzyl: COc1ccc(Cc2ccccc2)cn1 | COc1c[c]c(Cc2ccccc2)cn1 + [H] | 112.6
dimethylamino: COc1ccc(N(C)C)cn1 | COc1c[c]c(N(C)C)cn1 + [H] | 111.2
cyclopropyl: COc1ccc(C2CC2)cn1 | COc1c[c]c(C2CC2)cn1 + [H] | 111.8